Computed geometry and vibrations (isolated molecules, Å, at the energy minimum)

CC(=O)CCC(=O)SCC(C)=O, C8H12O3S

Frequencies (harmonic, cm-1): 34, 39, 45, 61, 76, 105, 115, 141, 183, 209, 240, 287, 299, 397, 424, 457, 492, 505, 535, 562, 601, 713, 739, 771, 815, 857, 877, 937, 984, 1001, 1017, 1038, 1048, 1100, 1176, 1194, 1218, 1249, 1254, 1274, 1376, 1392, 1404, 1410, 1434, 1448, 1460, 1469, 1474, 1486, 1487, 1741, 1770, 1773, 3044, 3048, 3051, 3060, 3064, 3095, 3116, 3117, 3118, 3152, 3166, 3167
Zero-point energy: 5.170 eV
Entropy at 298.15 K (vibrations below 60 cm^-1 counted as 60): 506.6 J/(mol K)
Rotational constants (GHz): 1.416, 0.476, 0.400

24
CC(=O)CCC(=O)SCC(C)=O C8H12O3S
H -2.052 -0.273 -1.814
O -0.801 -1.442 0.776
H 0.104 -0.925 -2.896
H 1.362 1.247 3.162
H -3.774 -1.966 -0.124
C 2.628 1.626 -0.070
H 1.861 2.305 -0.445
C 0.571 0.189 -1.164
S 2.302 0.022 -0.829
H 0.502 1.917 1.744
C -0.030 -1.035 -1.818
O -0.065 1.186 -0.920
O 3.582 1.786 2.091
C 2.582 1.556 1.448
H 3.617 1.947 -0.382
C 1.263 1.213 2.082
C -1.731 -1.318 0.009
H -3.555 -0.291 0.353
H 0.522 -1.919 -1.502
C -3.159 -1.299 0.478
H 0.935 0.222 1.768
H -3.210 -1.580 1.525
C -1.504 -1.155 -1.480
H -1.949 -2.013 -1.989

C=C[C@H](C=O)c1ccc(OC)cc1, C11H12O2

Frequencies (harmonic, cm-1): 34, 55, 70, 95, 106, 174, 188, 220, 262, 269, 352, 376, 421, 430, 494, 535, 557, 603, 645, 720, 744, 761, 820, 825, 848, 904, 947, 948, 982, 991, 1017, 1032, 1075, 1080, 1094, 1130, 1183, 1198, 1210, 1215, 1272, 1290, 1306, 1331, 1338, 1362, 1416, 1452, 1456, 1480, 1507, 1518, 1555, 1629, 1664, 1690, 1777, 2929, 2991, 3022, 3091, 3149, 3160, 3174, 3175, 3175, 3207, 3220, 3242
Zero-point energy: 5.529 eV
Entropy at 298.15 K (vibrations below 60 cm^-1 counted as 60): 468.3 J/(mol K)
Rotational constants (GHz): 1.884, 0.401, 0.384

25
C=C[C@H](C=O)c1ccc(OC)cc1 C11H12O2
C -2.905 -0.365 -1.096
H 1.732 -2.208 0.512
H 2.554 1.156 3.256
C 1.250 -1.252 0.364
H -0.331 0.142 -3.396
H -4.056 -1.201 0.446
C -0.446 0.125 -0.680
C -3.103 -0.787 0.151
H 4.137 0.352 3.178
H -1.802 1.320 -1.780
O 2.795 -0.375 1.876
H -0.204 -1.986 -1.015
C 3.308 0.733 2.591
C 0.173 -1.117 -0.491
C 1.737 -0.141 1.058
H 3.669 1.507 1.911
C -1.250 -0.300 -2.971
H -2.325 -0.736 0.900
C 1.135 1.100 0.884
H 1.491 1.973 1.408
C 0.051 1.218 0.013
O -1.864 -1.147 -3.570
H -3.701 -0.448 -1.825
C -1.631 0.249 -1.607
H -0.414 2.187 -0.116

C#CCCOC(C)=O, C6H8O2

Frequencies (harmonic, cm-1): 51, 62, 88, 101, 165, 298, 339, 348, 432, 512, 611, 647, 658, 667, 782, 872, 970, 1002, 1066, 1073, 1092, 1104, 1260, 1279, 1318, 1340, 1407, 1430, 1481, 1488, 1489, 1502, 1802, 2179, 3060, 3068, 3094, 3109, 3143, 3158, 3184, 3465
Zero-point energy: 3.484 eV
Entropy at 298.15 K (vibrations below 60 cm^-1 counted as 60): 397.1 J/(mol K)
Rotational constants (GHz): 6.959, 0.907, 0.859

16
C#CCCOC(C)=O C6H8O2
H -1.714 0.792 -0.478
C 0.052 1.278 0.669
C -0.671 0.495 -0.419
H 0.103 -3.113 1.041
C 0.427 -1.588 -0.404
H -0.568 -3.464 -0.544
H -0.404 1.053 1.633
O -0.695 -0.903 -0.101
H -0.188 0.644 -1.382
O 1.398 -1.085 -0.906
C 0.287 -3.032 -0.028
H 1.094 0.963 0.706
C -0.112 3.887 0.154
H -0.178 4.925 -0.055
H 1.194 -3.563 -0.293
C -0.025 2.712 0.406